Conformers (computed, gas phase, atoms numbered as in the SMILES, hydrogens last, ±0.004 eV)

CO[C@@](F)(OC[C@H](Br)[C@](O)(CN)c1nnns1)[N+](=O)[O-]:

conformer  shape                                                                                                                         energy above the lowest (eV)
1          C1-O2-C3-F4 54°; O2-C3-O5-C6 -167°; C3-O5-C6-C7 98°; O5-C6-C7-Br8 -166°; C6-C7-C9-O10 56°; hydrogen bond O10-H···N12 2.08 Å   0.000
2          C1-O2-C3-F4 56°; O2-C3-O5-C6 40°; C3-O5-C6-C7 154°; O5-C6-C7-Br8 -60°; C6-C7-C9-O10 64°                                       0.032
3          C1-O2-C3-F4 172°; O2-C3-O5-C6 -60°; C3-O5-C6-C7 -174°; O5-C6-C7-Br8 61°; C6-C7-C9-O10 -60°; hydrogen bond O10-H···N14 1.98 Å  0.035
4          C1-O2-C3-F4 37°; O2-C3-O5-C6 -14°; C3-O5-C6-C7 82°; O5-C6-C7-Br8 173°; C6-C7-C9-O10 -79°; hydrogen bond O10-H···N12 2.15 Å    0.046
5          C1-O2-C3-F4 48°; O2-C3-O5-C6 -61°; C3-O5-C6-C7 172°; O5-C6-C7-Br8 -70°; C6-C7-C9-O10 -69°; hydrogen bond O10-H···N12 2.15 Å   0.051

CO[C@@](F)(OCP(C)C)c1noc(C(=O)OC(=O)O)n1:

conformer  shape                                                                                                                        energy above the lowest (eV)
1          C1-O2-C3-F4 48°; O2-C3-O5-C6 -54°; C3-O5-C6-P7 -151°; O5-C6-P7-C8 -48°; O2-C3-C10-N11 -5°; hydrogen bond O19-H···O15 1.70 Å  0.000
2          C1-O2-C3-F4 59°; O2-C3-O5-C6 -51°; C3-O5-C6-P7 -168°; O5-C6-P7-C8 -50°; O2-C3-C10-N11 125°                                   0.053
3          C1-O2-C3-F4 179°; O2-C3-O5-C6 -57°; C3-O5-C6-P7 174°; O5-C6-P7-C8 -51°; O2-C3-C10-N11 -129°                                  0.055
4          C1-O2-C3-F4 55°; O2-C3-O5-C6 -51°; C3-O5-C6-P7 -167°; O5-C6-P7-C8 52°; O2-C3-C10-N11 -103°                                   0.071
5          C1-O2-C3-F4 -58°; O2-C3-O5-C6 51°; C3-O5-C6-P7 139°; O5-C6-P7-C8 -55°; O2-C3-C10-N11 134°                                    0.106

CO/C(F)=C/c1nnn(B(O)O)c1NC(C)=O:

conformer  shape                                                                                                                                                                energy above the lowest (eV)
1          C1-O2-C3-F4 -176°; C3-C5-C6-N7 -148°; N8-N9-B10-O11 -4°; N9-B10-O11-H22 1°; N9-B10-O12-H23 -179°; hydrogen bond O11-H···N8 2.25 Å; hydrogen bond N14-H···O12 2.19 Å  0.000
2          C1-O2-C3-F4 176°; C3-C5-C6-N7 149°; N8-N9-B10-O11 -175°; N9-B10-O11-H22 179°; N9-B10-O12-H23 -1°; hydrogen bond O12-H···N8 2.26 Å; hydrogen bond N14-H···O11 2.19 Å  0.012
3          C1-O2-C3-F4 178°; C3-C5-C6-N7 -150°; N8-N9-B10-O11 171°; N9-B10-O11-H22 1°; N9-B10-O12-H23 0°; hydrogen bond O12-H···N8 2.26 Å                                       0.108
4          C1-O2-C3-F4 -179°; C3-C5-C6-N7 40°; N8-N9-B10-O11 -6°; N9-B10-O11-H22 1°; N9-B10-O12-H23 -5°; hydrogen bond O11-H···N8 2.26 Å                                        0.255
5          C1-O2-C3-F4 179°; C3-C5-C6-N7 -41°; N8-N9-B10-O11 125°; N9-B10-O11-H22 173°; N9-B10-O12-H23 172°                                                                     0.501

CO/C(F)=C\c1nnn(B(O)O)c1NC(C)=O:

conformer  shape                                                                                                                              energy above the lowest (eV)
1          C1-O2-C3-F4 -33°; C3-C5-C6-N7 161°; N8-N9-B10-O11 -173°; N9-B10-O11-H22 180°; N9-B10-O12-H23 -1°; hydrogen bond O12-H···N8 2.24 Å  0.000
2          C1-O2-C3-F4 61°; C3-C5-C6-N7 142°; N8-N9-B10-O11 174°; N9-B10-O11-H22 179°; N9-B10-O12-H23 0°; hydrogen bond O12-H···N8 2.22 Å     0.008
3          C1-O2-C3-F4 -71°; C3-C5-C6-N7 -28°; N8-N9-B10-O11 -175°; N9-B10-O11-H22 -1°; N9-B10-O12-H23 0°; hydrogen bond O12-H···N8 2.26 Å    0.217